# Calculated isomers of C12H12O (gas phase, 298.15 K, ±0.01 eV)

{"isomer": "C#C[C@H]1C=CCC[C@@H]1c1ccco1", "relative_enthalpy_ev": 0.000}
{"isomer": "C#C[C@H]1C=CCC[C@H]1c1ccco1", "relative_enthalpy_ev": 0.014}